# Calculated reaction thermochemistry (isolated molecules, 298.15 K, ±4 kJ/mol)

| reaction | type | ΔH (kJ/mol) | Gibbs energy of reaction (kJ/mol) |
| --- | --- | --- | --- |
| CS(=O)(=O)CCCCC[N+](=O)[O-] + ClCl (chlorine) ⇌ CS(=O)(=O)CCCCC(Cl)[N+](=O)[O-] + Cl (hydrogen chloride) | chlorination of a saturated carbon | -106 | -103 |
| CS(=O)(=O)CCCCC[N+](=O)[O-] + C (methane) ⇌ CCCCS(C)(=O)=O + CC[N+](=O)[O-] | exchange of groups with methane | 13 | -4 |
| CS(=O)(=O)CCCCC[N+](=O)[O-] + C (methane) ⇌ CCCCC[N+](=O)[O-] + CS(C)(=O)=O (dimethyl sulfone) | exchange of groups with methane | 13 | 0 |
| CS(=O)(=O)CCCCC[N+](=O)[O-] + ClCl (chlorine) ⇌ CS(=O)(=O)CC(Cl)CCC[N+](=O)[O-] + Cl (hydrogen chloride) | chlorination of a saturated carbon | -125 | -121 |
| CS(=O)(=O)CCCCC[N+](=O)[O-] + 3 [H][H] (hydrogen) ⇌ CS(=O)(=O)CCCCCN + 2 O (water) | reduction of the nitro group with hydrogen | -427 | -418 |
| COC(=O)CC(=O)C=Cc1ccncc1 + O[N+](=O)[O-] (nitric acid) ⇌ COC(=O)CC(=O)C=Cc1ccncc1[N+](=O)[O-] + O (water) | nitration of the aromatic ring with nitric acid | -101 | -94 |
| COC(=O)CC(=O)C=Cc1ccncc1 + NO (hydroxylamine) ⇌ COC(=O)CC(C=Cc1ccncc1)=NO + O (water) | oxime formation | -55 | -48 |
| COC(=O)CC(=O)C=Cc1ccncc1 + C#N (hydrogen cyanide) ⇌ COC(=O)CC(O)(C#N)C=Cc1ccncc1 | addition of hydrogen cyanide to the carbonyl group | -45 | 3 |
| COC(=O)CC(=O)C=Cc1ccncc1 + CN (methylamine) ⇌ CN=C(C=Cc1ccncc1)CC(=O)OC + O (water) | imine formation with methylamine | -11 | -5 |
| COC(=O)CC(=O)C=Cc1ccncc1 + C (methane) ⇌ CCC(=O)OC + O=CC=Cc1ccncc1 | exchange of groups with methane | 25 | 12 |
| COC(=O)CC(=O)C=Cc1ccncc1 + Cl (hydrogen chloride) ⇌ COC(=O)CC(=O)C(Cl)Cc1ccncc1 | addition of hydrogen chloride to the C=C bond | -43 | 2 |
| COC(=O)CC(=O)C=Cc1ccncc1 + Br (hydrogen bromide) ⇌ COC(=O)CC(=O)CC(Br)c1ccncc1 | addition of hydrogen bromide to the C=C bond | -55 | -8 |
| COC(=O)CC(=O)C=Cc1ccncc1 + O (water) ⇌ COC(=O)CC(O)(O)C=Cc1ccncc1 | hydration of the carbonyl group | -31 | 19 |
| O=S(=O)(O)Oc1ncccc1Cc1ccccc1 + ClCl (chlorine) ⇌ O=S(=O)(O)Oc1ncccc1C(Cl)c1ccccc1 + Cl (hydrogen chloride) | chlorination of a saturated carbon | -114 | -109 |
| O=S(=O)(O)Oc1ncccc1Cc1ccccc1 + ClCl (chlorine) ⇌ O=S(=O)(O)Oc1nccc(Cl)c1Cc1ccccc1 + Cl (hydrogen chloride) | chlorination of the aromatic ring | -119 | -115 |
| O=S(=O)(O)Oc1ncccc1Cc1ccccc1 + C (methane) ⇌ Cc1ccccc1 (toluene) + Cc1cccnc1OS(=O)(=O)O | exchange of groups with methane | 12 | -3 |
| O=S(=O)(O)Oc1ncccc1Cc1ccccc1 + O[N+](=O)[O-] (nitric acid) ⇌ O=[N+]([O-])c1ccccc1Cc1cccnc1OS(=O)(=O)O + O (water) | nitration of the aromatic ring with nitric acid | -122 | -112 |
| O=S(=O)(O)Oc1ncccc1Cc1ccccc1 + O (water) ⇌ O=S(=O)(O)O + Oc1ncccc1Cc1ccccc1 | hydrolysis of the sulfonate or sulfate | 6 | -2 |
| O=S(=O)(O)Oc1ncccc1Cc1ccccc1 + O[N+](=O)[O-] (nitric acid) ⇌ O=[N+]([O-])c1ccc(Cc2cccnc2OS(=O)(=O)O)cc1 + O (water) | nitration of the aromatic ring with nitric acid | -125 | -117 |
| O=S(=O)(O)Oc1ncccc1Cc1ccccc1 + ClCl (chlorine) ⇌ O=S(=O)(O)Oc1ncc(Cl)cc1Cc1ccccc1 + Cl (hydrogen chloride) | chlorination of the aromatic ring | -111 | -108 |